Calculated positions (Å), relaxed molecules. Atoms in the order of the SMILES, hydrogens last

# Cc1ccc(Cl)o1

12
Cc1ccc(Cl)o1
C -0.83 0.37 1.72
C -0.18 0.11 0.41
C 0.74 0.77 -0.33
C 0.96 0.00 -1.52
C 0.14 -1.07 -1.40
Cl -0.14 -2.40 -2.41
O -0.56 -1.03 -0.24
H -1.91 0.49 1.60
H -0.42 1.29 2.14
H -0.65 -0.44 2.41
H 1.22 1.70 -0.06
H 1.62 0.21 -2.34

Angles: C1–C2–C3 134°, C1–C2–O7 116°, C3–C2–O7 110°, C2–C3–C4 107°, C3–C4–C5 105°, C4–C5–Cl6 132°, C4–C5–O7 111°, Cl6–C5–O7 117°, C2–O7–C5 107°

# CC[C@](O)(OC)B(O)O

20
CC[C@](O)(OC)B(O)O
C -0.83 0.92 2.11
C 0.42 0.34 1.47
C 0.14 -0.34 0.13
O -0.65 -1.48 0.38
O 1.43 -0.72 -0.35
C 1.38 -1.51 -1.52
B -0.53 0.66 -0.92
O -1.84 0.47 -1.24
O 0.18 1.66 -1.49
H -1.57 0.14 2.27
H -0.59 1.36 3.08
H -1.28 1.70 1.50
H 0.87 -0.42 2.11
H 1.17 1.11 1.31
H -1.41 -1.46 -0.21
H 0.89 -2.47 -1.33
H 0.85 -0.99 -2.33
H 2.41 -1.68 -1.83
H -2.16 1.11 -1.88
H 1.10 1.62 -1.24

Angles: C1–C2–C3 113°, C2–C3–O4 108°, C2–C3–O5 104°, C2–C3–B7 112°, O4–C3–O5 111°, O4–C3–B7 113°, O5–C3–B7 109°, C3–O5–C6 113°, C3–B7–O8 118°, C3–B7–O9 121°, O8–B7–O9 121°

# CC(C)(C)CSCN

23
CC(C)(C)CSCN
C -1.45 -0.59 0.47
C -0.82 0.72 -0.01
C -1.48 1.16 -1.31
C -1.02 1.80 1.05
C 0.69 0.56 -0.22
S 1.21 -0.69 -1.43
C 1.66 -2.07 -0.32
N 2.88 -1.94 0.44
H -2.52 -0.45 0.64
H -1.32 -1.37 -0.27
H -1.00 -0.92 1.41
H -2.55 1.30 -1.17
H -1.34 0.41 -2.09
H -1.06 2.10 -1.66
H -2.08 1.96 1.24
H -0.58 2.74 0.73
H -0.55 1.51 2.00
H 1.18 0.33 0.73
H 1.10 1.51 -0.56
H 1.75 -2.92 -0.99
H 0.83 -2.25 0.36
H 3.65 -1.71 -0.17
H 2.80 -1.19 1.12

Angles: C1–C2–C3 110°, C1–C2–C4 109°, C1–C2–C5 111°, C3–C2–C4 109°, C3–C2–C5 110°, C4–C2–C5 107°, C2–C5–S6 116°, C5–S6–C7 101°, S6–C7–N8 117°

# BrCCC(Br)Br

11
BrCCC(Br)Br
Br 2.41 0.69 0.07
C 0.82 0.15 1.05
C -0.15 -0.61 0.17
C -0.67 0.19 -1.00
Br -1.65 1.76 -0.41
Br -1.79 -0.92 -2.11
H 0.39 1.07 1.44
H 1.18 -0.47 1.86
H 0.34 -1.50 -0.23
H -0.99 -0.93 0.78
H 0.12 0.57 -1.64

Angles: Br1–C2–C3 112°, C2–C3–C4 114°, C3–C4–Br5 112°, C3–C4–Br6 110°, Br5–C4–Br6 110°

# CC(=O)N/C=C\C(=O)OCc1ccc(C)cc1

32
CC(=O)N/C=C\C(=O)OCc1ccc(C)cc1
C 1.43 -4.95 -1.52
C 1.27 -4.69 -0.04
O 1.12 -5.56 0.78
N 1.31 -3.35 0.30
C 1.22 -2.93 1.59
C 1.27 -1.63 1.98
C 1.43 -0.55 1.01
O 1.53 -0.69 -0.19
O 1.47 0.64 1.62
C 1.58 1.79 0.74
C 0.24 2.23 0.25
C -0.23 1.85 -1.01
C -1.49 2.25 -1.45
C -2.31 3.03 -0.64
C -3.66 3.49 -1.13
C -1.84 3.41 0.62
C -0.59 3.01 1.06
H 1.24 -6.00 -1.71
H 2.44 -4.70 -1.83
H 0.74 -4.34 -2.10
H 1.43 -2.63 -0.41
H 1.09 -3.73 2.31
H 1.18 -1.38 3.02
H 2.04 2.55 1.36
H 2.24 1.54 -0.09
H 0.40 1.23 -1.64
H -1.83 1.95 -2.43
H -4.07 2.79 -1.85
H -3.58 4.47 -1.61
H -4.36 3.58 -0.30
H -2.47 4.01 1.26
H -0.24 3.31 2.04

Angles: C1–C2–O3 124°, C1–C2–N4 114°, O3–C2–N4 122°, C2–N4–C5 122°, N4–C5–C6 124°, C5–C6–C7 121°, C6–C7–O8 126°, C6–C7–O9 111°, O8–C7–O9 123°, C7–O9–C10 115°, O9–C10–C11 111°, C10–C11–C12 121°, C10–C11–C17 120°, C12–C11–C17 118°, C11–C12–C13 121°, C12–C13–C14 121°, C13–C14–C15 121°, C13–C14–C16 119°, C15–C14–C16 121°, C14–C16–C17 121°, C11–C17–C16 121°

# OB(O)/C=C\[C@H](O)c1ccco1

21
OB(O)/C=C\[C@H](O)c1ccco1
O -1.63 -2.42 -0.72
B -2.44 -1.37 -1.08
O -3.44 -1.64 -1.97
C -2.23 0.03 -0.43
C -1.10 0.46 0.16
C 0.18 -0.34 0.25
O 0.12 -1.27 1.33
C 1.36 0.54 0.46
C 2.55 0.64 -0.18
C 3.28 1.67 0.49
C 2.48 2.10 1.50
O 1.30 1.43 1.49
H -1.87 -3.22 -1.18
H -3.96 -0.87 -2.20
H -3.07 0.72 -0.42
H -1.08 1.44 0.63
H 0.35 -0.87 -0.69
H -0.53 -1.94 1.05
H 2.86 0.06 -1.03
H 4.27 2.03 0.27
H 2.60 2.84 2.26

Angles: O1–B2–O3 117°, O1–B2–C4 120°, O3–B2–C4 123°, B2–C4–C5 126°, C4–C5–C6 125°, C5–C6–O7 111°, C5–C6–C8 112°, O7–C6–C8 108°, C6–C8–C9 132°, C6–C8–O12 117°, C9–C8–O12 110°, C8–C9–C10 106°, C9–C10–C11 106°, C10–C11–O12 111°, C8–O12–C11 107°